Computed reaction enthalpies from bond strengths (isolated molecules, 298.15 K, bond dissociation enthalpies in kcal/mol, ±0.6 kcal/mol)

O=C(CS)OCCO + chloromethane, CCl → methanol, CO + O=C(CS)OCCCl: ΔH 3.1 kcal/mol
  broken: O-C in O=C(CS)OCCO 95.5, C-Cl in chloromethane, CCl 83.6
  formed: O-C in methanol, CO 91.8, C-Cl in O=C(CS)OCCCl 84.2

CCC=NCOC(C)=O + hydrogen bromide, Br → CC(=O)OBr + CCC=NC: ΔH 34.7 kcal/mol
  broken: O-C in CCC=NCOC(C)=O 79.0, Br-H in hydrogen bromide, Br 87.2
  formed: O-Br in CC(=O)OBr 42.5, C-H in CCC=NC 89.0

CC(C)(C)COC(=O)C(N)c1ccccc1 + water, O → phenol, Oc1ccccc1 + CC(C)(C)COC(=O)CN: ΔH 10.2 kcal/mol
  broken: C-C in CC(C)(C)COC(=O)C(N)c1ccccc1 83.9, O-H in water, O 118.6
  formed: C-O in phenol, Oc1ccccc1 111.3, C-H in CC(C)(C)COC(=O)CN 81.0

CC(C)C1CCN(C(F)(F)F)C1 + chloromethane, CCl → isobutane, CC(C)C + FC(F)(F)N1CCC(Cl)C1: ΔH -0.0 kcal/mol
  broken: C-C in CC(C)C1CCN(C(F)(F)F)C1 86.0, C-Cl in chloromethane, CCl 83.6
  formed: C-C in isobutane, CC(C)C 88.2, C-Cl in FC(F)(F)N1CCC(Cl)C1 81.4

CC(=O)CNS(=O)(=O)c1cccc(C(N)=O)c1 + chlorine, ClCl → hydrogen chloride, Cl + CC(=O)CNS(=O)(=O)c1cc(Cl)cc(C(N)=O)c1: ΔH -27.9 kcal/mol
  broken: H-C in CC(=O)CNS(=O)(=O)c1cccc(C(N)=O)c1 113.4, Cl-Cl in chlorine, ClCl 57.8
  formed: H-Cl in hydrogen chloride, Cl 103.0, C-Cl in CC(=O)CNS(=O)(=O)c1cc(Cl)cc(C(N)=O)c1 96.1